# Geometry and vibrations of N#CC[C@@H]1O[C@@H]1CC#N, C6H6N2O (calculated, gas phase, Å, at the energy minimum)

15
C6H6N2O
N -0.6101 -0.5514 3.1433
H 2.0281 -1.1365 1.5030
N -1.9994 0.4542 -3.3031
C -1.1384 0.0634 -0.8608
H -0.9648 -0.9999 -0.7123
H 1.7312 1.2133 0.8212
C -1.6222 0.2695 -2.2268
C 1.0435 -0.8517 1.1355
C 1.1378 0.4375 0.3513
H 0.0226 1.9230 -0.7979
H -1.9176 0.3779 -0.1649
C 0.1321 -0.7026 2.2704
H 0.6915 -1.6573 0.4948
O 1.3504 0.2997 -1.0509
C 0.1152 0.8608 -0.6028

Harmonic vibrations (cm^-1): 27, 50, 121, 147, 238, 328, 351, 361, 423, 449, 540, 573, 794, 851, 915, 934, 948, 992, 1048, 1074, 1150, 1169, 1227, 1257, 1298, 1330, 1334, 1416, 1461, 1486, 1514, 2301, 2304, 3068, 3082, 3125, 3133, 3146, 3156
Zero-point energy: 293.8 kJ/mol
Entropy at 298.15 K (vibrations below 60 cm^-1 counted as 60): 392.4 J/(mol K)
Rotational constants (GHz): 3.201, 0.919, 0.765